Bonds broken and formed (computed, gas phase, 298.15 K, bond dissociation enthalpies in kJ/mol, from a machine-learned potential, ±2 kJ/mol)

C=CC(OC(=O)C[SiH3])S(C)(=O)=O + chlorine, ClCl → hydrogen chloride, Cl + C=CC(OC(=O)C([SiH3])Cl)S(C)(=O)=O; broken H-C in C=CC(OC(=O)C[SiH3])S(C)(=O)=O 404.2, Cl-Cl in chlorine, ClCl 242.0; formed H-Cl in hydrogen chloride, Cl 431.1, C-Cl in C=CC(OC(=O)C([SiH3])Cl)S(C)(=O)=O 315.4; ΔH 646.2 - 746.5 = -100.3 kJ/mol

CCCOC(=O)C(O)C(=O)O + hydrogen peroxide, OO → methanol, CO + O=C(O)C(O)C(=O)OCCO; broken C-C in CCCOC(=O)C(O)C(=O)O 383.6, O-O in hydrogen peroxide, OO 209.5; formed C-O in methanol, CO 384.1, C-O in O=C(O)C(O)C(=O)OCCO 400.4; ΔH 593.1 - 784.5 = -191.4 kJ/mol